Enthalpies of isomers of C8H12OS2 (calculated, gas phase, 298.15 K, ±0.9 kJ/mol)

isomer	enthalpy above the lowest of these (kJ/mol)
C=C[C@H](S)S/C=C\CC(C)=O	0
C=C[C@H](S)S/C=C/CC(C)=O	4